Bridge cut from zinc sulfide, Zn14S14, calculated:

Root-mean-square spreads of the atoms along three axes (Å): as cut 6.3 × 2.8 × 0.9, relaxed 3.2 × 2.3 × 1.4

Energy released: 30.7 eV, ±2%

---

Chair cut from germanium, Ge19H30, heated, 1.5 ps at each temperature:

temperature (K),bonds left from before heating,pieces,outcome
300,100%,1,bends but holds
700,100%,1,holds its shape
1100,100%,1,holds its shape
1600,100%,1,bends but holds
2200,96%,1,bends but holds

---

Chair cut from silicon, H18Si12, heated, 1.5 ps at each temperature:

| temperature (K) | bonds left from before heating | pieces | outcome |
| --- | --- | --- | --- |
| 300 | 100% | 1 | holds its shape |
| 700 | 100% | 1 | holds its shape |
| 1100 | 100% | 1 | holds its shape |
| 1600 | 100% | 1 | holds its shape |
| 2200 | 100% | 1 | holds its shape |

---

Cross cut from gold, Au36:

Root-mean-square spreads of the atoms along three axes (Å): as cut 3.8 × 2.8 × 2.8, relaxed 2.9 × 2.3 × 1.9

Energy released: 26.7 eV, error not measured

---

Dog cut from lithium fluoride, Li24F24, heated, 1.5 ps at each temperature:

temperature (K)  bonds left from before heating  pieces  outcome
300              95%                             1       bends but holds
700              86%                             1       bends but holds
1100             75%                             1       rearranges
1600             47%                             1       loses its order
2200             27%                             1       loses its order

Relaxed (Å):
Li -6.57 -1.47 -0.59
F -6.27 -0.81 -2.23
Li -5.99 -2.55 -2.69
F -6.28 -3.21 -1.05
Li -5.07 -3.17 0.27
Li -4.81 0.13 -2.44
F -5.40 -1.45 0.77
F -4.35 -2.83 -3.30
Li -3.35 -3.51 -1.99
F -3.39 -3.59 -0.20
Li -3.04 -1.66 -3.72
F -3.76 0.34 -0.96
Li -4.02 -0.37 0.72
F -3.31 0.09 -3.46
Li -2.39 0.98 -2.19
F -2.01 -2.28 -2.29
Li -1.94 -2.92 0.64
Li -2.39 -0.97 -1.02
F -2.37 -1.14 0.84
Li -0.25 -2.40 -1.85
F -0.32 -2.53 -0.00
F -1.05 0.21 -1.27
Li -0.56 -0.63 0.52
F 1.19 -1.50 -1.94
Li 1.66 -1.85 -0.16
Li 0.86 0.26 -1.40
F 1.10 -0.13 0.45
F 2.99 -1.39 -4.37
Li 2.82 -0.82 -2.74
F 3.36 -1.58 -0.03
F 2.48 0.85 -1.73
Li 2.97 0.25 0.03
F 6.23 -1.19 -5.12
Li 4.73 -1.23 -4.22
F 4.68 -0.60 -2.42
Li 5.00 -1.12 -0.71
F 6.61 -1.04 0.10
Li 7.35 0.05 -5.14
F 7.74 1.64 -4.67
Li 4.36 1.22 -1.88
F 4.62 0.89 -0.02
Li 6.29 0.72 0.51
Li 6.66 2.41 -3.61
F 5.36 2.49 -2.56
Li 8.13 -0.89 0.93
F 9.67 -0.86 1.77
F 7.79 1.04 1.40
Li 9.33 0.76 2.09

---

Fish cut from lithium fluoride, Li20F20, heated, 1.5 ps at each temperature:

{"temperature (K)": "300", "bonds left from before heating": "98%", "pieces": "1", "outcome": "bends but holds"}
{"temperature (K)": "700", "bonds left from before heating": "91%", "pieces": "1", "outcome": "bends but holds"}
{"temperature (K)": "1100", "bonds left from before heating": "78%", "pieces": "1", "outcome": "rearranges"}
{"temperature (K)": "1600", "bonds left from before heating": "49%", "pieces": "1", "outcome": "loses its order"}
{"temperature (K)": "2200", "bonds left from before heating": "22%", "pieces": "1", "outcome": "loses its order"}